**Computed reaction energies (isolated molecules, 298.15 K, ±1.7 kJ/mol)**

| reaction | type | reaction enthalpy (kJ/mol) | ΔG (kJ/mol) |
| --- | --- | --- | --- |
| CN=CF + [H][H] (hydrogen) -> CNCF | hydrogenation of the C=N bond | -92 | -56 |
| CN=CF + ClCl (chlorine) -> FC=NCCl + Cl (hydrogen chloride) | chlorination of a saturated carbon | -112 | -111 |